Computed geometry (gas phase, Å, at the energy minimum)

29
C10H18O
H 2.35 -1.26 -2.18
H -0.23 -0.29 -2.27
H 0.60 1.10 -1.59
C -1.05 0.43 -0.37
H -0.44 1.44 1.48
C -1.82 1.67 -0.70
H -2.66 -0.80 3.03
C 1.06 -0.02 0.82
C 2.45 -0.85 -1.17
H 2.88 0.15 -1.28
H 1.38 -0.64 1.65
C 3.39 -1.73 -0.36
H -2.99 -0.03 1.46
C -3.10 1.70 -1.06
C -2.30 -0.07 2.31
C 0.11 0.16 -1.34
H -3.69 0.79 -1.13
H 1.71 0.86 0.77
H 4.36 -1.82 -0.85
H -2.27 0.92 2.77
H -1.26 2.60 -0.65
H -1.73 -0.43 -0.40
O -1.01 -0.48 1.92
H 2.98 -2.73 -0.24
C -0.39 0.43 1.03
C 1.07 -0.71 -0.54
H 3.56 -1.32 0.64
H 0.63 -1.71 -0.43
H -3.60 2.63 -1.30
SMILES: C=C[C@H]1C[C@@H](CC)C[C@@H]1OC